## Calculated heats of reaction (isolated molecules, 298.15 K, from a machine-learned potential, ±0.9 kcal/mol)

| reaction | type | ΔH (kcal/mol) | Gibbs energy of reaction (kcal/mol) | log10 K |
| --- | --- | --- | --- | --- |
| CSc1nccc(Br)n1 + O[N+](=O)[O-] -> CSc1ncc([N+](=O)[O-])c(Br)n1 + O | nitration of the aromatic ring with nitric acid | -20.7 | -19.3 | 14.1 |
| CSc1nccc(Br)n1 + O[N+](=O)[O-] -> CSc1nc(Br)cc([N+](=O)[O-])n1 + O | nitration of the aromatic ring with nitric acid | -25.8 | -24.4 | 17.9 |
| CSc1nccc(Br)n1 + OO -> CS(=O)c1nccc(Br)n1 + O | oxidation of the sulfur atom with hydrogen peroxide | -42.4 | -41.1 | 30.1 |
| CSc1nccc(Br)n1 + ClCl -> ClCSc1nccc(Br)n1 + Cl | chlorination of a saturated carbon | -24.0 | -23.6 | 17.3 |
| CCOc1cncc(S(=O)(=O)c2cnnc(F)n2)c1 + ClCl -> CC(Cl)Oc1cncc(S(=O)(=O)c2cnnc(F)n2)c1 + Cl | chlorination of a saturated carbon | -31.2 | -30.1 | 22.0 |
| CCOc1cncc(S(=O)(=O)c2cnnc(F)n2)c1 + ClCl -> O=S(=O)(c1cncc(OCCCl)c1)c1cnnc(F)n1 + Cl | chlorination of a saturated carbon | -25.7 | -24.9 | 18.2 |
| CCOc1cncc(S(=O)(=O)c2cnnc(F)n2)c1 + C -> CC + COc1cncc(S(=O)(=O)c2cnnc(F)n2)c1 | exchange of groups with methane | 6.2 | 5.3 | -3.9 |
| CCOc1cncc(S(=O)(=O)c2cnnc(F)n2)c1 + O[N+](=O)[O-] -> CCOc1cncc(S(=O)(=O)c2nc(F)nnc2[N+](=O)[O-])c1 + O | nitration of the aromatic ring with nitric acid | -16.6 | -14.8 | 10.9 |
| COC(SC)(C(C)=O)C(=O)c1cnc(C=NO)nn1 + NO -> COC(SC)(C(=O)c1cnc(C=NO)nn1)C(C)=NO + O | oxime formation | -9.4 | -6.3 | 4.6 |
| COC(SC)(C(C)=O)C(=O)c1cnc(C=NO)nn1 + C#N -> COC(SC)(C(=O)c1cnc(C=NO)nn1)C(C)(O)C#N | addition of hydrogen cyanide to the carbonyl group | -10.5 | 2.4 | -1.7 |
| COC(SC)(C(C)=O)C(=O)c1cnc(C=NO)nn1 + ClCl -> CSC(OCCl)(C(C)=O)C(=O)c1cnc(C=NO)nn1 + Cl | chlorination of a saturated carbon | -31.0 | -29.9 | 21.9 |
| COC(SC)(C(C)=O)C(=O)c1cnc(C=NO)nn1 + OO -> COC(C(C)=O)(C(=O)c1cnc(C=NO)nn1)S(C)=O + O | oxidation of the sulfur atom with hydrogen peroxide | -49.9 | -48.5 | 35.5 |
| COc1ccc(C(CC=O)CC2CCC2)cc1 + ClCl -> O=CCC(CC1CCC1)c1ccc(OCCl)cc1 + Cl | chlorination of a saturated carbon | -29.2 | -28.2 | 20.7 |
| COc1ccc(C(CC=O)CC2CCC2)cc1 + CN -> CN=CCC(CC1CCC1)c1ccc(OC)cc1 + O | imine formation with methylamine | -4.6 | -3.1 | 2.3 |
| COc1ccc(C(CC=O)CC2CCC2)cc1 + O[N+](=O)[O-] -> COc1ccc(C(CC=O)CC2CCC2)c([N+](=O)[O-])c1 + O | nitration of the aromatic ring with nitric acid | -27.4 | -25.1 | 18.4 |
| COc1ccc(C(CC=O)CC2CCC2)cc1 + [H][H] -> COc1ccc(C(CCO)CC2CCC2)cc1 | hydrogenation of the C=O bond | -16.4 | -7.9 | 5.8 |
| CN(C)N1CCC(F)CC1=O + ClCl -> CN(C)N1CCC(F)(Cl)CC1=O + Cl | chlorination of a saturated carbon | -31.9 | -30.9 | 22.6 |
| CN(C)N1CCC(F)CC1=O + ClCl -> CN(C)N1CCC(F)C(Cl)C1=O + Cl | chlorination of a saturated carbon | -26.0 | -25.3 | 18.5 |
| COC(O)(Cc1ccc(C)cc1)OC + ClCl -> COC(O)(Cc1ccc(C)cc1Cl)OC + Cl | chlorination of the aromatic ring | -29.1 | -28.6 | 20.9 |
| COC(O)(Cc1ccc(C)cc1)OC + C -> COC(C)(O)OC + Cc1ccc(C)cc1 | exchange of groups with methane | 2.3 | -0.5 | 0.4 |
| COC(O)(Cc1ccc(C)cc1)OC -> COC(=Cc1ccc(C)cc1)OC + O | loss of water | 18.2 | 6.8 | -5.0 |
| COC(O)(Cc1ccc(C)cc1)OC + ClCl -> COC(O)(Cc1ccc(CCl)cc1)OC + Cl | chlorination of a saturated carbon | -27.5 | -26.4 | 19.4 |